Calculated positions (Å), a relaxed molecule. Atoms in no particular order

atom x y z
C1 -0.689 0.257 1.772
H2 -2.286 1.346 0.787
H3 -1.403 -0.373 2.300
C4 -0.058 0.610 -0.596
C5 1.293 -0.987 0.785
O6 2.088 -0.566 1.587
H7 0.087 -0.456 -2.985
H8 -0.714 -1.284 0.210
N9 2.778 -2.439 -0.008
H10 0.899 0.604 -1.129
N11 1.598 -2.041 -0.134
O12 -1.103 0.395 -1.520
C13 -1.306 1.544 1.220
H14 -0.694 2.675 -0.580
H15 -1.669 -0.724 -3.101
H16 -1.418 2.313 1.981
H17 -0.706 -1.615 -1.902
H18 0.606 2.284 0.560
N19 3.819 -2.855 0.040
H20 0.120 0.501 2.461
C21 -0.325 1.926 0.117
C22 -0.827 -0.658 -2.418
C23 -0.092 -0.458 0.550

Bonds of each atom but hydrogen, with their lengths:
C1: H3 1.089, C13 1.530, H20 1.090, C23 1.537
C4: H10 1.095, O12 1.411, C21 1.520, C23 1.567
C5: O6 1.205, N11 1.431, C23 1.501
O6: C5 1.205
N9: N11 1.252, N19 1.122
N11: C5 1.431, N9 1.252
O12: C4 1.411, C22 1.411
C13: C1 1.530, H2 1.090, H16 1.088, C21 1.525
N19: N9 1.122
C21: C4 1.520, C13 1.525, H14 1.088, H18 1.091
C22: H7 1.094, O12 1.411, H15 1.086, H17 1.094
C23: C1 1.537, C4 1.567, C5 1.501, H8 1.088

Double bonds: C5=O6, N9=N11, N9=N19

SMILES: CO[C@H]1CCC[C@@H]1C(=O)N=[N+]=[N-]

Atoms in the order of the SMILES: C22, O12, C4, C21, C13, C1, C23, C5, O6, N11, N9, N19